Reaction thermochemistry (computed, isolated molecules, 298.15 K, from a machine-learned potential, ±4 kJ/mol)

{"reaction": "COC(C)(O)c1cccc2ccc(C3CC3)cc12 → CC(=O)c1cccc2ccc(C3CC3)cc12 + methanol, CO", "heat_of_reaction_kj_per_mol": 32}
{"reaction": "CC(=O)c1cccc2ccc(C(C)C)cc12 → CC(=O)c1cccc2ccc(C3CC3)cc12 + hydrogen, [H][H]", "heat_of_reaction_kj_per_mol": 153}
{"reaction": "CC(=O)c1cccc2ccc(C3CC3)c(Cl)c12 + hydrogen chloride, Cl → CC(=O)c1cccc2ccc(C3CC3)cc12 + chlorine, ClCl", "heat_of_reaction_kj_per_mol": 97}
{"reaction": "CC(=O)c1cccc2ccc(C3CC3Cl)cc12 + hydrogen chloride, Cl → CC(=O)c1cccc2ccc(C3CC3)cc12 + chlorine, ClCl", "heat_of_reaction_kj_per_mol": 119}
{"reaction": "CC(O)c1cccc2ccc(CN)cc12 → CC(=O)c1cccc2ccc(CN)cc12 + hydrogen, [H][H]", "heat_of_reaction_kj_per_mol": 56}
{"reaction": "CC(O)(O)c1cccc2ccc(CN)cc12 → CC(=O)c1cccc2ccc(CN)cc12 + water, O", "heat_of_reaction_kj_per_mol": 14}
{"reaction": "CC(=O)c1cccc2ccc(CN)c([N+](=O)[O-])c12 + water, O → CC(=O)c1cccc2ccc(CN)cc12 + nitric acid, O[N+](=O)[O-]", "heat_of_reaction_kj_per_mol": 100}
{"reaction": "CC(=O)c1cccc2cc([N+](=O)[O-])c(CN)cc12 + water, O → CC(=O)c1cccc2ccc(CN)cc12 + nitric acid, O[N+](=O)[O-]", "heat_of_reaction_kj_per_mol": 118}
{"reaction": "CC(O)c1cccc2ccc(CO)cc12 → CC(=O)c1cccc2ccc(CO)cc12 + hydrogen, [H][H]", "heat_of_reaction_kj_per_mol": 54}
{"reaction": "CC(=O)c1cccc2c([N+](=O)[O-])cc(CO)cc12 + water, O → CC(=O)c1cccc2ccc(CO)cc12 + nitric acid, O[N+](=O)[O-]", "heat_of_reaction_kj_per_mol": 109}
{"reaction": "CC(=O)c1cccc2ccc(C=O)cc12 + hydrogen, [H][H] → CC(=O)c1cccc2ccc(CO)cc12", "heat_of_reaction_kj_per_mol": -58}
{"reaction": "COC(C)(O)c1cccc2ccc(CO)cc12 → CC(=O)c1cccc2ccc(CO)cc12 + methanol, CO", "heat_of_reaction_kj_per_mol": 35}
{"reaction": "CC(=O)c1cc([N+](=O)[O-])cc2ccc(N(C)C)cc12 + water, O → CC(=O)c1cccc2ccc(N(C)C)cc12 + nitric acid, O[N+](=O)[O-]", "heat_of_reaction_kj_per_mol": 134}
{"reaction": "COC(C)(O)c1cccc2ccc(N(C)C)cc12 → CC(=O)c1cccc2ccc(N(C)C)cc12 + methanol, CO", "heat_of_reaction_kj_per_mol": 33}
{"reaction": "CC(=O)c1c(Cl)ccc2ccc(N(C)C)cc12 + hydrogen chloride, Cl → CC(=O)c1cccc2ccc(N(C)C)cc12 + chlorine, ClCl", "heat_of_reaction_kj_per_mol": 114}
{"reaction": "CC(=O)c1cc(Cl)cc2ccc(N(C)C)cc12 + hydrogen chloride, Cl → CC(=O)c1cccc2ccc(N(C)C)cc12 + chlorine, ClCl", "heat_of_reaction_kj_per_mol": 122}
{"reaction": "CC(O)c1cccc2ccc(N)cc12 → CC(=O)c1cccc2ccc(N)cc12 + hydrogen, [H][H]", "heat_of_reaction_kj_per_mol": 55}
{"reaction": "ethane, CC + Nc1ccc2cccc(C=O)c2c1 → CC(=O)c1cccc2ccc(N)cc12 + methane, C", "heat_of_reaction_kj_per_mol": -27}
{"reaction": "CC(=O)c1cccc2ccc(N)c([N+](=O)[O-])c12 + water, O → CC(=O)c1cccc2ccc(N)cc12 + nitric acid, O[N+](=O)[O-]", "heat_of_reaction_kj_per_mol": 109}
{"reaction": "CC(O)(C#N)c1cccc2ccc(N)cc12 → CC(=O)c1cccc2ccc(N)cc12 + hydrogen cyanide, C#N", "heat_of_reaction_kj_per_mol": 33}
{"reaction": "CC(=O)c1cccc2ccc(O)c(Cl)c12 + hydrogen chloride, Cl → CC(=O)c1cccc2ccc(O)cc12 + chlorine, ClCl", "heat_of_reaction_kj_per_mol": 103}
{"reaction": "CN=C(C)c1cccc2ccc(O)cc12 + water, O → CC(=O)c1cccc2ccc(O)cc12 + methylamine, CN", "heat_of_reaction_kj_per_mol": -3}
{"reaction": "CC(=NO)c1cccc2ccc(O)cc12 + water, O → CC(=O)c1cccc2ccc(O)cc12 + hydroxylamine, NO", "heat_of_reaction_kj_per_mol": 42}
{"reaction": "CC(=O)c1ccc([N+](=O)[O-])c2ccc(O)cc12 + water, O → CC(=O)c1cccc2ccc(O)cc12 + nitric acid, O[N+](=O)[O-]", "heat_of_reaction_kj_per_mol": 106}
{"reaction": "CC(O)c1cccc2ccc(S)cc12 → CC(=O)c1cccc2ccc(S)cc12 + hydrogen, [H][H]", "heat_of_reaction_kj_per_mol": 57}
{"reaction": "CC(=NO)c1cccc2ccc(S)cc12 + water, O → CC(=O)c1cccc2ccc(S)cc12 + hydroxylamine, NO", "heat_of_reaction_kj_per_mol": 45}
{"reaction": "COC(C)(O)c1cccc2ccc(S)cc12 → CC(=O)c1cccc2ccc(S)cc12 + methanol, CO", "heat_of_reaction_kj_per_mol": 34}
{"reaction": "CN=C(C)c1cccc2ccc(S)cc12 + water, O → CC(=O)c1cccc2ccc(S)cc12 + methylamine, CN", "heat_of_reaction_kj_per_mol": -2}
{"reaction": "CC(=O)c1c([N+](=O)[O-])ccc2ccc([N+](=O)[O-])cc12 + water, O → CC(=O)c1cccc2ccc([N+](=O)[O-])cc12 + nitric acid, O[N+](=O)[O-]", "heat_of_reaction_kj_per_mol": 108}
{"reaction": "CC(=O)c1cccc2cc([N+](=O)[O-])c([N+](=O)[O-])cc12 + water, O → CC(=O)c1cccc2ccc([N+](=O)[O-])cc12 + nitric acid, O[N+](=O)[O-]", "heat_of_reaction_kj_per_mol": 83}
{"reaction": "CC(=O)c1cccc2ccc(N)cc12 + 2 water, O → CC(=O)c1cccc2ccc([N+](=O)[O-])cc12 + 3 hydrogen, [H][H]", "heat_of_reaction_kj_per_mol": 465}
{"reaction": "CC(O)(O)c1cccc2ccc([N+](=O)[O-])cc12 → CC(=O)c1cccc2ccc([N+](=O)[O-])cc12 + water, O", "heat_of_reaction_kj_per_mol": 19}